Distorted molecules, calculated positions (Å) and forces (meV/Å, ±9). Atoms in the order of the SMILES, hydrogens last

## CC[C@@H](C#N)c1ccco1

Energy above the relaxed shape: 248 meV

atom	x (Å)	y (Å)	z (Å)	Fx (meV/Å)	Fy (meV/Å)	Fz (meV/Å)
C1	1.911	-0.378	-0.992	-337	-437	757
C2	0.702	-1.305	-1.042	-270	-269	-1269
C3	-0.224	-1.195	0.158	598	-1132	1314
C4	0.529	-1.630	1.402	-1078	698	-1157
N5	1.071	-1.906	2.381	279	-179	275
C6	-0.767	0.169	0.349	-108	-1733	-1024
C7	-0.662	1.082	1.292	-103	1449	2159
C8	-1.466	2.210	0.863	1130	-771	197
C9	-1.891	1.854	-0.345	-2190	774	-2074
O10	-1.555	0.583	-0.682	536	432	196
H11	1.603	0.659	-0.866	90	36	-278
H12	2.545	-0.630	-0.142	-43	-1	133
H13	2.516	-0.533	-1.862	223	254	-591
H14	0.075	-1.079	-1.945	589	-181	716
H15	1.012	-2.365	-1.128	-50	537	-18
H16	-1.046	-1.922	0.028	246	363	99
H17	-0.176	0.978	2.262	-23	-35	-546
H18	-1.601	3.144	1.335	-116	602	378
H19	-2.537	2.359	-1.089	630	-406	735

## CC(C)CSC(=O)CS

Energy above the relaxed shape: 358 meV

atom	x (Å)	y (Å)	z (Å)	Fx (meV/Å)	Fy (meV/Å)	Fz (meV/Å)
C1	2.324	-0.091	-0.439	7	6	-10
C2	0.910	-0.163	-0.998	-90	-131	48
C3	0.930	-0.357	-2.510	-2576	-4632	2627
C4	0.112	1.095	-0.669	23	-26	-15
S5	-0.215	1.308	1.094	2	10	7
C6	-1.619	0.252	1.245	16	20	23
O7	-2.129	-0.334	0.321	-15	-16	-33
C8	-2.140	0.141	2.660	-15	-7	4
S9	-1.895	-1.539	3.292	18	5	20
H10	2.320	0.051	0.641	4	4	-5
H11	2.872	-1.007	-0.657	-2	7	1
H12	2.868	0.741	-0.891	13	-3	8
H13	0.389	-1.011	-0.547	9	22	29
H14	1.352	0.393	-2.941	2739	4882	-2785
H15	-0.078	-0.457	-2.908	-46	-86	46
H16	1.492	-1.252	-2.775	-64	-80	47
H17	0.653	1.989	-0.983	-5	20	9
H18	-0.858	1.079	-1.162	-11	5	-6
H19	-1.605	0.804	3.336	4	6	-4
H20	-3.197	0.397	2.662	1	-4	1
H21	-2.542	-2.141	2.288	-12	-4	-13